Conformers, calculated (gas phase, atoms numbered as in the SMILES, hydrogens last, machine-learned potential, ±0.1 kcal/mol)

**COC(=O)[C@@](Cl)(C(=O)O)c1ncn[nH]1**

{"conformer": "1", "shape": "C1-O2-C3-O4 5°; O2-C3-C5-Cl6 -42°; C3-C5-C7-O8 -8°; C5-C7-O9-H18 -13°; C3-C5-C10-N11 -175°; hydrogen bond O9-H···N11 1.87 Å; hydrogen bond N14-H···O4 2.10 Å", "relative_energy_kcal_per_mol": 0.00}
{"conformer": "2", "shape": "C1-O2-C3-O4 3°; O2-C3-C5-Cl6 -175°; C3-C5-C7-O8 143°; C5-C7-O9-H18 -177°; C3-C5-C10-N11 34°; hydrogen bond N14-H···O8 2.14 Å", "relative_energy_kcal_per_mol": 1.16}
{"conformer": "3", "shape": "C1-O2-C3-O4 -5°; O2-C3-C5-Cl6 45°; C3-C5-C7-O8 -176°; C5-C7-O9-H18 2°; C3-C5-C10-N11 3°; hydrogen bond O9-H···O4 1.67 Å", "relative_energy_kcal_per_mol": 1.26}
{"conformer": "4", "shape": "C1-O2-C3-O4 1°; O2-C3-C5-Cl6 -78°; C3-C5-C7-O8 52°; C5-C7-O9-H18 -177°; C3-C5-C10-N11 -160°; hydrogen bond N14-H···O4 2.11 Å", "relative_energy_kcal_per_mol": 1.56}
{"conformer": "5", "shape": "C1-O2-C3-O4 -3°; O2-C3-C5-Cl6 15°; C3-C5-C7-O8 138°; C5-C7-O9-H18 -177°; C3-C5-C10-N11 40°; hydrogen bond N14-H···O8 2.12 Å", "relative_energy_kcal_per_mol": 1.62}

**COC(=O)[C@@](Cl)(NO)[Si@@](C)(CC(C)=O)c1ccc(F)[nH]1**

{"conformer": "1", "shape": "C1-O2-C3-O4 -1°; O2-C3-C5-Cl6 -60°; C3-C5-N7-O8 174°; C5-N7-O8-H25 -110°; C3-C5-Si9-C10 168°; hydrogen bond O8-H···O14 1.83 Å; hydrogen bond N20-H···O4 2.02 Å", "relative_energy_kcal_per_mol": 0.00}
{"conformer": "2", "shape": "C1-O2-C3-O4 0°; O2-C3-C5-Cl6 -73°; C3-C5-N7-O8 175°; C5-N7-O8-H25 49°; C3-C5-Si9-C10 -73°; hydrogen bond N20-H···O14 1.85 Å", "relative_energy_kcal_per_mol": 1.65}
{"conformer": "3", "shape": "C1-O2-C3-O4 3°; O2-C3-C5-Cl6 -146°; C3-C5-N7-O8 -61°; C5-N7-O8-H25 102°; C3-C5-Si9-C10 172°; hydrogen bond N20-H···O14 1.97 Å", "relative_energy_kcal_per_mol": 2.64}
{"conformer": "4", "shape": "C1-O2-C3-O4 0°; O2-C3-C5-Cl6 -145°; C3-C5-N7-O8 -63°; C5-N7-O8-H25 108°; C3-C5-Si9-C10 -60°", "relative_energy_kcal_per_mol": 3.55}
{"conformer": "5", "shape": "C1-O2-C3-O4 1°; O2-C3-C5-Cl6 -129°; C3-C5-N7-O8 -65°; C5-N7-O8-H25 102°; C3-C5-Si9-C10 86°; hydrogen bond N7-H···O14 2.03 Å; hydrogen bond N20-H···O4 2.22 Å", "relative_energy_kcal_per_mol": 3.56}

**COC(=O)[C@@](Cl)(NO)[Si@](C)(CC(C)=O)c1ccc(F)[nH]1**

{"conformer": "1", "shape": "C1-O2-C3-O4 -4°; O2-C3-C5-Cl6 55°; C3-C5-N7-O8 -62°; C5-N7-O8-H25 86°; C3-C5-Si9-C10 60°; hydrogen bond O8-H···O4 2.18 Å", "relative_energy_kcal_per_mol": 0.00}
{"conformer": "2", "shape": "C1-O2-C3-O4 2°; O2-C3-C5-Cl6 -140°; C3-C5-N7-O8 177°; C5-N7-O8-H25 -113°; C3-C5-Si9-C10 148°; hydrogen bond N20-H···O14 1.96 Å", "relative_energy_kcal_per_mol": 1.05}
{"conformer": "3", "shape": "C1-O2-C3-O4 2°; O2-C3-C5-Cl6 3°; C3-C5-N7-O8 -46°; C5-N7-O8-H25 -109°; C3-C5-Si9-C10 165°; hydrogen bond N20-H···O4 1.98 Å", "relative_energy_kcal_per_mol": 1.58}
{"conformer": "4", "shape": "C1-O2-C3-O4 3°; O2-C3-C5-Cl6 57°; C3-C5-N7-O8 75°; C5-N7-O8-H25 -101°; C3-C5-Si9-C10 82°; hydrogen bond N20-H···O14 1.90 Å", "relative_energy_kcal_per_mol": 1.68}
{"conformer": "5", "shape": "C1-O2-C3-O4 -1°; O2-C3-C5-Cl6 8°; C3-C5-N7-O8 167°; C5-N7-O8-H25 -113°; C3-C5-Si9-C10 156°; hydrogen bond N20-H···O4 2.01 Å", "relative_energy_kcal_per_mol": 2.28}

**COC(=O)[C@@H](Cl)[P@@](c1ccc(C#N)cn1)[C@H](C(F)F)C(F)(F)F**

{"conformer": "1", "shape": "C1-O2-C3-O4 2°; O2-C3-C5-Cl6 75°; C3-C5-P7-C8 66°; C5-P7-C8-C9 -163°; C5-P7-C16-C17 -69°", "relative_energy_kcal_per_mol": 0.00}
{"conformer": "2", "shape": "C1-O2-C3-O4 2°; O2-C3-C5-Cl6 -96°; C3-C5-P7-C8 65°; C5-P7-C8-C9 -177°; C5-P7-C16-C17 -75°", "relative_energy_kcal_per_mol": 0.46}
{"conformer": "3", "shape": "C1-O2-C3-O4 2°; O2-C3-C5-Cl6 61°; C3-C5-P7-C8 70°; C5-P7-C8-C9 -156°; C5-P7-C16-C17 -56°", "relative_energy_kcal_per_mol": 0.96}
{"conformer": "4", "shape": "C1-O2-C3-O4 -2°; O2-C3-C5-Cl6 134°; C3-C5-P7-C8 175°; C5-P7-C8-C9 164°; C5-P7-C16-C17 -86°", "relative_energy_kcal_per_mol": 0.96}
{"conformer": "5", "shape": "C1-O2-C3-O4 5°; O2-C3-C5-Cl6 0°; C3-C5-P7-C8 -57°; C5-P7-C8-C9 -149°; C5-P7-C16-C17 -88°", "relative_energy_kcal_per_mol": 1.37}

**COC(=O)[C@@H](Cl)[P@](c1ccc(C#N)cn1)[C@H](C(F)F)C(F)(F)F**

{"conformer": "1", "shape": "C1-O2-C3-O4 1°; O2-C3-C5-Cl6 98°; C3-C5-P7-C8 -97°; C5-P7-C8-C9 64°; C5-P7-C16-C17 40°", "relative_energy_kcal_per_mol": 0.00}
{"conformer": "2", "shape": "C1-O2-C3-O4 -1°; O2-C3-C5-Cl6 135°; C3-C5-P7-C8 -85°; C5-P7-C8-C9 89°; C5-P7-C16-C17 -52°", "relative_energy_kcal_per_mol": 0.22}
{"conformer": "3", "shape": "C1-O2-C3-O4 -2°; O2-C3-C5-Cl6 144°; C3-C5-P7-C8 -76°; C5-P7-C8-C9 89°; C5-P7-C16-C17 -44°", "relative_energy_kcal_per_mol": 1.04}
{"conformer": "4", "shape": "C1-O2-C3-O4 0°; O2-C3-C5-Cl6 156°; C3-C5-P7-C8 169°; C5-P7-C8-C9 160°; C5-P7-C16-C17 -162°", "relative_energy_kcal_per_mol": 1.28}
{"conformer": "5", "shape": "C1-O2-C3-O4 -2°; O2-C3-C5-Cl6 142°; C3-C5-P7-C8 163°; C5-P7-C8-C9 19°; C5-P7-C16-C17 31°", "relative_energy_kcal_per_mol": 2.11}

**COC(=O)[C@@H](Cl)c1cnc(/C=N/O)nc1C(C)=O**

{"conformer": "1", "shape": "C1-O2-C3-O4 -1°; O2-C3-C5-Cl6 74°; C3-C5-C7-C8 -109°; N9-C10-C11-N12 180°; C11-N12-O13-H25 180°", "relative_energy_kcal_per_mol": 0.00}
{"conformer": "2", "shape": "C1-O2-C3-O4 -1°; O2-C3-C5-Cl6 74°; C3-C5-C7-C8 -108°; N9-C10-C11-N12 0°; C11-N12-O13-H25 -180°", "relative_energy_kcal_per_mol": 0.65}
{"conformer": "3", "shape": "C1-O2-C3-O4 2°; O2-C3-C5-Cl6 -108°; C3-C5-C7-C8 -109°; N9-C10-C11-N12 179°; C11-N12-O13-H25 180°", "relative_energy_kcal_per_mol": 1.45}
{"conformer": "4", "shape": "C1-O2-C3-O4 6°; O2-C3-C5-Cl6 26°; C3-C5-C7-C8 125°; N9-C10-C11-N12 180°; C11-N12-O13-H25 180°", "relative_energy_kcal_per_mol": 2.07}